Calculated bond dissociation enthalpies (isolated molecules, 298.15 K, from a machine-learned potential, ±1.8 kJ/mol)

methylphosphonic acid (CP(=O)(O)O)

bond: radicals formed | bond dissociation enthalpy (kJ/mol)
C-P: methyl radical ([CH3]) + O=[P](O)O | 394.8
C-H: [CH2]P(=O)(O)O + hydrogen atom ([H]) | 434.6
O-H: CP([O])(=O)O + hydrogen atom ([H]) | 480.1
O-P: C[P](=O)O + hydroxyl radical ([OH]) | 509.1

NNc1ncns1

N-N: amino radical ([NH2]) + [NH]c1ncns1 | 241.4
N-H: N[N]c1ncns1 + hydrogen atom ([H]) | 313.6
N-H: [NH]Nc1ncns1 + hydrogen atom ([H]) | 344.9
C-N: [NH]N + [c]1ncns1 | 374.2
C-H: NNc1n[c]ns1 + hydrogen atom ([H]) | 470.0